Calculated positions (Å) and forces (eV/Å, ±0.009), a distorted molecule. Atoms in the order of the SMILES, hydrogens last

CCCC(O)(O)CCl

Energy above the relaxed shape: 1.459 eV

atom x y z Fx Fy Fz
C1 0.748 1.400 -2.335 -4.411 -5.443 1.841
C2 0.971 0.499 -1.066 -3.701 -1.179 -2.877
C3 -0.382 0.170 -0.374 3.210 3.253 4.079
C4 -0.195 -0.544 0.990 2.599 -1.237 -0.486
O5 0.642 0.296 1.875 -1.510 -1.672 -1.169
O6 0.469 -1.850 0.775 -0.452 1.593 0.389
C7 -1.508 -0.884 1.613 -0.028 3.440 0.979
Cl8 -1.382 -1.527 3.253 0.055 -0.101 0.046
H9 1.605 1.530 -2.821 3.148 1.001 -2.156
H10 -0.030 0.744 -2.929 1.739 1.317 0.397
H11 0.168 2.194 -2.044 -0.687 2.487 0.437
H12 1.527 0.948 -0.389 2.942 2.118 3.035
H13 1.409 -0.432 -1.370 0.437 -0.459 -0.174
H14 -0.977 -0.329 -0.981 -2.841 -2.483 -2.584
H15 -0.876 1.101 -0.023 0.180 -0.143 -0.780
H16 0.612 -0.225 2.698 0.199 0.430 -0.166
H17 1.363 -1.623 0.499 -0.032 -0.110 0.009
H18 -2.004 0.148 1.676 0.131 -1.717 0.084
H19 -2.033 -1.550 1.013 -0.978 -1.097 -0.906

Bond to hydrogen, length, relaxed length, force on H away from its neighbour:
C1–H9 0.994 1.088 3.900
C1–H10 1.178 1.090 -2.082
C1–H11 1.025 1.090 2.438
C2–H12 0.984 1.089 4.715
C2–H13 1.073 1.092 0.626
C3–H14 0.986 1.092 4.563
C3–H15 1.111 1.092 -0.446
O5–H16 0.975 0.965 -0.376
O6–H17 0.963 0.961 -0.058
C7–H18 1.147 1.085 -1.597
C7–H19 1.039 1.085 1.721